Computed tautomers (gas phase, 298.15 K, ±0.4 kcal/mol):

tautomer A: tautomer B; ΔH (A to B) (kcal/mol); ΔG (A to B) (kcal/mol); B at equilibrium (%)
CC1CC(Cl)C(=O)O1: CC1CC(Cl)=C(O)O1; 23.2; 22.7; <1